Proton affinities, calculated (gas phase, 298.15 K, machine-learned potential, ±0.5 kcal/mol)

CC(=O)c1c(C)cccc1C#Cc1ccccc1

{"ion_formed": "CC(=[OH+])c1c(C)cccc1C#Cc1ccccc1", "atom": "O", "proton_affinity_kcal_per_mol": 214.0}

CCCC(C)NC(C)=O

{"ion_formed": "CCCC(C)NC(C)=[OH+]", "atom": "O", "proton_affinity_kcal_per_mol": 217.9}

C#Cc1ncccc1Br

{"ion_formed": "C#Cc1[nH+]cccc1Br", "atom": "N", "proton_affinity_kcal_per_mol": 219.0}

NCCC#CCc1ccccc1

{"ion_formed": "[NH3+]CCC#CCc1ccccc1", "atom": "N", "proton_affinity_kcal_per_mol": 228.1}